# Enthalpies of homolysis of CC(C)NC(C(=O)O)C(F)F (calculated, gas phase, 298.15 K, some bonds left out, ±0.5 kcal/mol)

bond,radicals formed,enthalpy of homolysis (kcal/mol)
C-C,[CH3] (methyl radical) + C[CH]NC(C(=O)O)C(F)F,85.6
C-N,C[CH]C (isopropyl radical) + [NH]C(C(=O)O)C(F)F,86.1
C-N,CC(C)[NH] + O=C(O)[CH]C(F)F,82.1
C-C,CC(C)N[CH]C(F)F + O=[C]O,82.3
C-O,CC(C)NC([C]=O)C(F)F + [OH] (hydroxyl radical),110.5
C-C,CC(C)N[CH]C(=O)O + F[CH]F,74.0
C-F,CC(C)NC([CH]F)C(=O)O + [F] (fluorine atom),120.9
C-H,[CH2]C(C)NC(C(=O)O)C(F)F + [H] (hydrogen atom),102.0
C-H,C[C](C)NC(C(=O)O)C(F)F + [H] (hydrogen atom),94.0
N-H,CC(C)[N]C(C(=O)O)C(F)F + [H] (hydrogen atom),98.6
C-H,CC(C)N[C](C(=O)O)C(F)F + [H] (hydrogen atom),79.5
C-H,CC(C)NC([C](F)F)C(=O)O + [H] (hydrogen atom),104.3